## Electron affinities of radicals, calculated (isolated molecules, 298.15 K, ±2 kJ/mol)

radical              anion                 electron affinity (kJ/mol)
CSC1CC(=O)N([O])C1   CSC1CC(=O)N([O-])C1   179.6
CON1CC(S)[CH]C1=O    CON1CC(S)[CH-]C1=O    213.4
CSC1[CH]C(=O)N(O)C1  CSC1[CH-]C(=O)N(O)C1  223.9
CSC1[CH]C(=O)N(F)C1  CSC1[CH-]C(=O)N(F)C1  241.2
CON1CC([S])CC1=O     CON1CC([S-])CC1=O     255.8